Calculated positions (Å), displacements from the relaxed shape (Å), forces (eV/Å, ±0.009) and work on the way back, half of force times distance (eV), distorted molecules. Atoms in the order of the SMILES, hydrogens last

**O=C1[C@H](C(F)F)CC[C@@H]1[N+](=O)[O-]**

atom x y z dx dy dz Fx Fy Fz work
O1 -2.20 0.63 -0.60 0.01 0.16 -0.02 4.56 -3.09 -1.17 0.21
C2 -1.09 -0.03 -0.51 0.05 -0.03 -0.19 -7.99 5.18 8.31 1.07
C3 -0.45 -0.07 0.94 0.02 -0.03 -0.11 -1.36 2.52 0.66 0.09
C4 -0.79 1.17 1.94 -0.03 -0.03 0.09 2.82 1.21 -8.86 0.46
F5 -0.09 2.33 1.37 0.05 0.05 0.07 -1.22 -1.24 0.15 0.06
F6 -0.29 1.08 3.04 -0.02 0.03 -0.07 2.31 -1.55 6.42 0.27
C7 1.00 -0.27 0.66 0.00 0.04 -0.09 -3.54 -6.63 1.02 0.18
C8 0.95 -1.27 -0.64 -0.02 -0.07 -0.13 0.53 3.79 3.50 0.37
C9 -0.27 -0.71 -1.36 -0.06 -0.01 -0.02 4.46 0.32 -2.38 0.11
N10 0.15 0.37 -2.28 -0.08 0.04 0.05 4.10 0.76 -3.78 0.24
O11 0.15 0.08 -3.49 0.09 -0.01 0.02 -1.40 -0.47 0.36 0.06
O12 0.84 1.35 -1.94 0.09 0.01 -0.07 -1.61 -0.78 1.55 0.13
H13 -0.91 -0.82 1.58 0.00 0.06 0.00 0.17 -0.98 -0.58 0.03
H14 -1.77 1.42 1.92 0.06 0.00 0.00 -3.44 0.76 0.06 0.10
H15 1.53 0.49 0.44 0.02 -0.14 -0.09 3.24 6.15 -1.85 0.31
H16 1.42 -0.66 1.56 -0.09 0.13 -0.02 0.82 -1.05 0.42 0.11
H17 1.97 -1.13 -0.96 0.07 0.06 0.11 -0.01 -0.48 -1.40 0.09
H18 0.76 -2.18 -0.18 0.00 0.05 0.05 -0.38 -2.05 0.00 0.05
H19 -0.64 -1.45 -1.91 0.10 0.01 0.00 -2.07 -2.35 -2.41 0.12

Sum of the work: 4.06 eV. Energy above the relaxed shape: 3.93 eV

**C[Si](C)(C)c1ccc([SiH3])o1**

atom x y z dx dy dz Fx Fy Fz work
C1 2.01 1.56 -0.83 0.09 0.03 0.15 2.45 -17.28 -16.22 1.37
Si2 0.23 0.52 -1.48 -0.10 -0.10 -0.12 2.60 0.59 2.26 0.30
C3 0.71 -1.03 -2.47 0.01 -0.14 -0.09 -4.20 7.28 -5.89 0.27
C4 -1.08 1.59 -2.32 -0.19 -0.14 -0.10 13.09 9.17 2.67 2.02
C5 -0.43 -0.03 0.33 0.03 -0.12 0.08 1.92 3.10 -6.77 0.43
C6 -1.61 0.37 0.70 0.05 0.01 -0.13 -3.25 -2.86 4.80 0.41
C7 -1.68 -0.57 1.97 0.01 -0.22 -0.10 -3.29 3.83 2.87 0.58
C8 -0.49 -1.02 2.35 0.02 -0.01 0.17 0.36 1.86 -5.13 0.44
Si9 0.20 -2.10 3.50 0.01 0.02 0.01 -1.29 -1.20 4.15 0.00
O10 0.33 -0.66 1.12 0.07 0.09 0.05 1.70 -3.01 3.30 -0.01
H11 2.61 1.02 -0.43 0.02 0.12 -0.02 6.08 -5.76 5.78 0.34
H12 1.68 2.26 -0.64 -0.04 -0.17 -0.25 -9.42 22.49 7.47 2.66
H13 2.60 1.73 -1.87 0.18 -0.10 0.02 -1.39 -0.03 1.79 0.11
H14 -0.27 -1.38 -2.57 -0.06 0.06 0.06 -1.05 -1.50 -0.70 0.03
H15 1.26 -1.47 -1.88 -0.10 0.10 -0.04 5.56 -5.22 5.59 0.65
H16 1.22 -0.72 -3.43 0.02 -0.10 -0.12 -0.88 -0.66 1.24 0.05
H17 -1.90 1.21 -2.39 -0.07 0.00 0.03 -9.79 -3.60 -1.52 -0.32
H18 -0.51 2.24 -3.10 -0.02 0.17 0.08 -1.62 -2.17 0.19 0.16
H19 -0.98 2.76 -1.63 0.13 0.15 -0.01 -1.17 -3.60 -1.03 0.34
H20 -2.41 1.00 0.35 0.02 0.02 -0.07 0.34 -0.34 -0.34 -0.01
H21 -2.41 -0.44 2.91 0.08 -0.07 0.12 0.84 -0.56 -2.52 0.10
H22 -1.02 -2.15 4.75 -0.19 0.08 0.21 1.84 -0.24 -2.02 0.40
H23 1.35 -1.58 4.17 -0.08 -0.02 0.12 0.71 0.50 0.32 0.01
H24 0.64 -3.35 2.95 0.16 0.11 0.01 -0.14 -0.79 -0.29 0.06

Sum of the work: 10.37 eV. Energy above the relaxed shape: 10.43 eV